# Bonds broken and formed (calculated, isolated molecules, 298.15 K, bond dissociation enthalpies in kJ/mol, from a machine-learned potential, ±2 kJ/mol)

NC(=O)c1ncc(F)cn1 + C → CC(=O)c1ncc(F)cn1 + N; broken C-N in NC(=O)c1ncc(F)cn1 429, C-H in C 438; formed C-C in CC(=O)c1ncc(F)cn1 364, N-H in N 449; ΔH 867 - 813 = 54 kJ/mol

CCc1ccc(C(C)C)s1 + BrBr → Br + CC(C)c1ccc(CCBr)s1; broken H-C in CCc1ccc(C(C)C)s1 425, Br-Br in BrBr 192; formed H-Br in Br 365, C-Br in CC(C)c1ccc(CCBr)s1 299; ΔH 617 - 664 = -47 kJ/mol

FC(F)(F)C1COOC1 + F → FF + FC(F)C1COOC1; broken F-C in FC(F)(F)C1COOC1 532, F-H in F 570; formed F-F in FF 160, C-H in FC(F)C1COOC1 428; ΔH 1102 - 588 = 514 kJ/mol

CC=C=Cc1cccs1 + ClCl → Cl + CC=C=Cc1sccc1Cl; broken H-C in CC=C=Cc1cccs1 484, Cl-Cl in ClCl 242; formed H-Cl in Cl 431, C-Cl in CC=C=Cc1sccc1Cl 414; ΔH 726 - 845 = -119 kJ/mol